**Calculated bond lengths and angles (gas phase, atoms numbered as in the SMILES, hydrogens last)**

CC/C=C(\O)CNC(C)=O

bond    length (Å)
C1-C2   1.528
C2-C3   1.496
C3=C4   1.337
C4-O5   1.360
C4-C6   1.500
C6-N7   1.460
N7-C8   1.349
C8-C9   1.504
C8=O10  1.228

angle      value (degrees)
C1-C2-C3   112.0
C2-C3-C4   124.4
C3-C4-O5   121.5
C3-C4-C6   122.7
O5-C4-C6   115.8
C4-C6-N7   113.8
C6-N7-C8   121.8
N7-C8-C9   116.7
N7-C8-O10  121.7
C9-C8-O10  121.6

CC/C=C(/O)CS(C)(=O)=O

bond    length (Å)
C1-C2   1.528
C2-C3   1.496
C3=C4   1.337
C4-O5   1.366
C4-C6   1.498
C6-S7   1.782
S7-C8   1.764
S7=O9   1.443
S7=O10  1.430

angle      value (degrees)
C1-C2-C3   112.1
C2-C3-C4   127.7
C3-C4-O5   119.4
C3-C4-C6   125.1
O5-C4-C6   115.4
C4-C6-S7   112.8
C6-S7-C8   104.4
C6-S7-O9   106.7
C6-S7-O10  108.6
C8-S7-O9   107.8
C8-S7-O10  108.8
O9-S7-O10  119.6

CC/C=C(\O)C[SiH3]

bond    length (Å)
C1-C2   1.528
C2-C3   1.499
C3=C4   1.338
C4-O5   1.371
C4-C6   1.491
C6-Si7  1.881

angle      value (degrees)
C1-C2-C3   112.4
C2-C3-C4   126.1
C3-C4-O5   124.3
C3-C4-C6   125.1
O5-C4-C6   110.6
C4-C6-Si7  112.7